**Calculated proton affinities (gas phase, 298.15 K, ±0.02 eV)**

CC(=O)C=C=CC(F)(F)F:

| ion formed | atom | proton affinity (eV) |
| --- | --- | --- |
| CC(=[OH+])C=C=CC(F)(F)F | O | 8.420 |

CC(=O)C=C=CN(C)C:

| ion formed | atom | proton affinity (eV) |
| --- | --- | --- |
| CC(=O)C=C=C[NH+](C)C | N | 9.475 |
| CC(=[OH+])C=C=CN(C)C | O | 9.120 |

CC(=O)C=C=Cc1ccco1:

| ion formed | atom | proton affinity (eV) |
| --- | --- | --- |
| CC(=[OH+])C=C=Cc1ccco1 | O | 8.920 |

CC(=O)CC=C=Cc1ccco1:

| ion formed | atom | proton affinity (eV) |
| --- | --- | --- |
| CC(=[OH+])CC=C=Cc1ccco1 | O | 9.106 |

CC(=O)NC=C=CC(N)=O:

| ion formed | atom | proton affinity (eV) |
| --- | --- | --- |
| CC(=O)NC=C=CC(N)=[OH+] | O | 9.803 |

CC(=O)NC=C=CC=O:

| ion formed | atom | proton affinity (eV) |
| --- | --- | --- |
| CC(=[OH+])NC=C=CC=O | O | 8.889 |

CC(=O)NC=C=CCO:

| ion formed | atom | proton affinity (eV) |
| --- | --- | --- |
| CC(=[OH+])NC=C=CCO | O | 9.643 |

CC(=O)OC=C=CCl:

| ion formed | atom | proton affinity (eV) |
| --- | --- | --- |
| CC(=[OH+])OC=C=CCl | O | 8.362 |

CC(=O)OC=C=Cc1cccs1:

| ion formed | atom | proton affinity (eV) |
| --- | --- | --- |
| CC(=O)[OH+]C=C=Cc1cccs1 | O | 7.889 |